## Bonds broken and formed, computed (gas phase, 298.15 K, bond dissociation enthalpies in kcal/mol, ±0.5 kcal/mol)

OC(Cl)Oc1ccccc1 + methane, C -> COC(Cl)Oc1ccccc1 + hydrogen, [H][H]
Broken: O-H in OC(Cl)Oc1ccccc1 110.5, C-H in methane, C 104.7
Formed: O-C in COC(Cl)Oc1ccccc1 88.3, H-H in hydrogen, [H][H] 104.1
ΔH = 215.2 - 192.4 = 22.8 kcal/mol

OC(Cl)c1ccc(Cl)cc1 + water, O -> hydrogen peroxide, OO + ClCc1ccc(Cl)cc1
Broken: O-C in OC(Cl)c1ccc(Cl)cc1 83.7, O-H in water, O 118.6
Formed: O-O in hydrogen peroxide, OO 50.1, C-H in ClCc1ccc(Cl)cc1 86.1
ΔH = 202.3 - 136.2 = 66.1 kcal/mol